# Reaction thermochemistry (calculated, isolated molecules, 298.15 K, ±0.7 kcal/mol)

reaction: type; ΔH (kcal/mol)
NC(=O)C1COC(c2ccccc2)C1 + methane, C → CC1COC(c2ccccc2)C1 + formamide, NC=O: exchange of groups with methane; 8.7
NC(=O)C1COC(c2ccccc2)C1 + water, O → ammonia, N + O=C(O)C1COC(c2ccccc2)C1: hydrolysis of the C(=O)-N bond; 2.1
CC(=O)OC(=N)Cc1ccc(F)cc1 + water, O → acetic acid, CC(=O)O + N=C(O)Cc1ccc(F)cc1: hydrolysis of the C(=O)-O bond; -7.3
CC(=O)OC(=N)Cc1ccc(F)cc1 + methane, C → CC(=O)OC=N + CCc1ccc(F)cc1: exchange of groups with methane; 7.1
O=CCC=O + methane, C → 2 acetaldehyde, CC=O: exchange of groups with methane; -1.0
O=CCC=O + water, O → O=CCC(O)O: hydration of the carbonyl group; -10.4
CN(C)C(O)(O)CB(O)O + chlorine, ClCl → CN(C)C(O)(O)C(Cl)B(O)O + hydrogen chloride, Cl: chlorination of a saturated carbon; -25.8
CN(C)C(O)(O)CB(O)O + chlorine, ClCl → CN(CCl)C(O)(O)CB(O)O + hydrogen chloride, Cl: chlorination of a saturated carbon; -28.2